Conformers (computed, isolated molecules, atoms numbered as in the SMILES, hydrogens last, from a machine-learned potential, ±0.1 kcal/mol)

**C=COCC(=C)C**

conformer	shape	energy above the lowest (kcal/mol)
1	C1-C2-O3-C4 0°; C2-O3-C4-C5 -178°; O3-C4-C5-C6 -125°	0.00
2	C1-C2-O3-C4 1°; C2-O3-C4-C5 -74°; O3-C4-C5-C6 142°	0.48
3	C1-C2-O3-C4 6°; C2-O3-C4-C5 -82°; O3-C4-C5-C6 -5°	0.90
4	C1-C2-O3-C4 171°; C2-O3-C4-C5 -68°; O3-C4-C5-C6 128°	1.44

**COC(=O)COC(=O)c1ccccc1**

conformer	shape	energy above the lowest (kcal/mol)
1	C1-O2-C3-O4 0°; O2-C3-C5-O6 174°; C3-C5-O6-C7 -74°; C5-O6-C7-O8 -4°; O6-C7-C9-C10 -4°	0.00
2	C1-O2-C3-O4 -3°; O2-C3-C5-O6 -12°; C3-C5-O6-C7 -70°; C5-O6-C7-O8 -2°; O6-C7-C9-C10 179°	0.46
3	C1-O2-C3-O4 0°; O2-C3-C5-O6 -179°; C3-C5-O6-C7 -180°; C5-O6-C7-O8 0°; O6-C7-C9-C10 0°	1.28
4	C1-O2-C3-O4 0°; O2-C3-C5-O6 -15°; C3-C5-O6-C7 170°; C5-O6-C7-O8 1°; O6-C7-C9-C10 -179°	2.05

**FC(F)(F)CC[C@H]1Cc2ncnnc2[C@@H]1NCc1nnco1**

conformer	shape	energy above the lowest (kcal/mol)
1	F1-C2-C5-C6 -179°; C2-C5-C6-C7 -179°; C5-C6-C7-C8 65°; C14-C15-N16-C17 97°; C15-N16-C17-C18 -55°	0.00
2	F1-C2-C5-C6 -54°; C2-C5-C6-C7 -76°; C5-C6-C7-C8 172°; C14-C15-N16-C17 167°; C15-N16-C17-C18 -63°	0.42
3	F1-C2-C5-C6 60°; C2-C5-C6-C7 -81°; C5-C6-C7-C8 175°; C14-C15-N16-C17 85°; C15-N16-C17-C18 80°	1.30
4	F1-C2-C5-C6 -60°; C2-C5-C6-C7 179°; C5-C6-C7-C8 65°; C14-C15-N16-C17 80°; C15-N16-C17-C18 74°	1.58
5	F1-C2-C5-C6 -60°; C2-C5-C6-C7 179°; C5-C6-C7-C8 -67°; C14-C15-N16-C17 -177°; C15-N16-C17-C18 -52°	2.15

**N[C@](O)(CCF)B(O)O**

conformer	shape	energy above the lowest (kcal/mol)
1	H10-N1-C2-O3 -145°; N1-C2-O3-H12 18°; N1-C2-C4-C5 62°; C2-C4-C5-F6 -69°; N1-C2-B7-O8 -130°; hydrogen bond O8-H···O3 2.14 Å	0.00
2	H10-N1-C2-O3 72°; N1-C2-O3-H12 -70°; N1-C2-C4-C5 -59°; C2-C4-C5-F6 -63°; N1-C2-B7-O8 8°; hydrogen bond O8-H···N1 2.24 Å	2.85
3	H10-N1-C2-O3 179°; N1-C2-O3-H12 68°; N1-C2-C4-C5 178°; C2-C4-C5-F6 175°; N1-C2-B7-O8 -106°	7.05
4	H10-N1-C2-O3 60°; N1-C2-O3-H12 -169°; N1-C2-C4-C5 -55°; C2-C4-C5-F6 86°; N1-C2-B7-O8 159°	8.20

**CC[C@]1(C(C)(C)C)CCS[C@](C(C)(C)C)(S(C)(=O)=O)S1**

conformer	shape	energy above the lowest (kcal/mol)
1	C1-C2-C3-C4 65°; C2-C3-C4-C5 41°; S10-C11-C12-C13 73°; S10-C11-S16-C17 -159°; C2 on C3 axial; C4 on C3 equatorial; C12 on C11 equatorial; S16 on C11 axial	0.00
2	C1-C2-C3-C4 -64°; C2-C3-C4-C5 -163°; S10-C11-C12-C13 51°; S10-C11-S16-C17 41°	0.15
3	C1-C2-C3-C4 166°; C2-C3-C4-C5 44°; S10-C11-C12-C13 -46°; S10-C11-S16-C17 -165°	2.82
4	C1-C2-C3-C4 167°; C2-C3-C4-C5 49°; S10-C11-C12-C13 -42°; S10-C11-S16-C17 65°	3.31
5	C1-C2-C3-C4 168°; C2-C3-C4-C5 166°; S10-C11-C12-C13 171°; S10-C11-S16-C17 37°	3.80

**CO/C(CC#N)=N/Cc1ccc(C#N)cc1**

conformer	shape	energy above the lowest (kcal/mol)
1	C1-O2-C3-C4 179°; O2-C3-C4-C5 -114°; C3-N7-C8-C9 -121°; N7-C8-C9-C10 -61°	0.00
2	C1-O2-C3-C4 179°; O2-C3-C4-C5 118°; C3-N7-C8-C9 -155°; N7-C8-C9-C10 -20°	0.18
3	C1-O2-C3-C4 179°; O2-C3-C4-C5 -107°; C3-N7-C8-C9 83°; N7-C8-C9-C10 -145°	0.29
4	C1-O2-C3-C4 179°; O2-C3-C4-C5 -104°; C3-N7-C8-C9 85°; N7-C8-C9-C10 -159°	0.34
5	C1-O2-C3-C4 177°; O2-C3-C4-C5 -83°; C3-N7-C8-C9 -70°; N7-C8-C9-C10 140°	1.03